Calculated electron affinities of radicals (gas phase, 298.15 K, ±2 kJ/mol):

{"radical": "[O]C(=O)CC(=O)ON=COC(F)(F)F", "anion": "O=C([O-])CC(=O)ON=COC(F)(F)F", "electron_affinity_kj_per_mol": 385.0}
{"radical": "O=C(O)[CH]C(=O)ON=COC(F)(F)F", "anion": "O=C(O)[CH-]C(=O)ON=COC(F)(F)F", "electron_affinity_kj_per_mol": 332.9}
{"radical": "[O]C(=O)CCC(=O)ON=CC1CCC1", "anion": "O=C([O-])CCC(=O)ON=CC1CCC1", "electron_affinity_kj_per_mol": 369.4}
{"radical": "O=C(O)[CH]CC(=O)ON=CC1CCC1", "anion": "O=C(O)[CH-]CC(=O)ON=CC1CCC1", "electron_affinity_kj_per_mol": 210.4}
{"radical": "O=C(O)C[CH]C(=O)ON=CC1CCC1", "anion": "O=C(O)C[CH-]C(=O)ON=CC1CCC1", "electron_affinity_kj_per_mol": 256.0}
{"radical": "O=CC=NOC(=O)[CH]C(F)F", "anion": "O=CC=NOC(=O)[CH-]C(F)F", "electron_affinity_kj_per_mol": 308.8}